# Calculated conformers (isolated molecules, atoms numbered as in the SMILES, hydrogens last, machine-learned potential, ±0.4 kJ/mol)

## O=[N+]([O-])[C@H]1C=CCC1

conformer: shape | relative energy (kJ/mol)
- 1: O1-N2-C4-C5 -86° | 0.00
- 2: O1-N2-C4-C5 -56° | 4.56

## O=[N+]([O-])c1ccc(C2=CCC[C@H]2[C@@H]2CO2)cc1

- 1: O1-N2-C4-C5 -1°; C6-C7-C8-C9 -28°; C11-C12-C13-C14 -80° | 0.00
- 2: O1-N2-C4-C5 177°; C6-C7-C8-C9 -167°; C11-C12-C13-C14 -87° | 0.68
- 3: O1-N2-C4-C5 180°; C6-C7-C8-C9 -16°; C11-C12-C13-C14 127° | 2.63
- 4: O1-N2-C4-C5 -180°; C6-C7-C8-C9 -19°; C11-C12-C13-C14 22° | 4.17
- 5: O1-N2-C4-C5 180°; C6-C7-C8-C9 146°; C11-C12-C13-C14 44° | 8.42